**Reaction energies (calculated, gas phase, 298.15 K, from a machine-learned potential, ±0.9 kcal/mol)**

reaction	type	reaction enthalpy (kcal/mol)	Gibbs energy of reaction (kcal/mol)
COC(=O)c1ccc2ccc(S)nc2c1 + O ⇌ CO + O=C(O)c1ccc2ccc(S)nc2c1	hydrolysis of the C(=O)-O bond	5.0	3.8
COC(=O)c1ccc2ccc(S)nc2c1 + ClCl ⇌ COC(=O)c1ccc2ccc(S)nc2c1Cl + Cl	chlorination of the aromatic ring	-22.0	-21.4
COC(=O)c1ccc2ccc(SC)nc2c1 + C ⇌ COC=O + CSc1ccc2ccc(C)cc2n1	exchange of groups with methane	9.3	6.5
COC(=O)c1ccc2ccc(SC)nc2c1 + O ⇌ CO + CSc1ccc2ccc(C(=O)O)cc2n1	hydrolysis of the C(=O)-O bond	5.0	3.8
COC(=O)c1ccc2cccnc2c1 + O[N+](=O)[O-] ⇌ COC(=O)c1cc2ncccc2cc1[N+](=O)[O-] + O	nitration of the aromatic ring with nitric acid	-23.1	-21.7
COC(=O)c1ccc2cccnc2c1 + O[N+](=O)[O-] ⇌ COC(=O)c1cc([N+](=O)[O-])c2cccnc2c1 + O	nitration of the aromatic ring with nitric acid	-25.8	-24.4
COc1ccc2ccc(C#N)cc2n1 + ClCl ⇌ COc1ccc2ccc(C#N)c(Cl)c2n1 + Cl	chlorination of the aromatic ring	-26.2	-25.6
COc1ccc2ccc(C#N)cc2n1 + O[N+](=O)[O-] ⇌ COc1cc([N+](=O)[O-])c2ccc(C#N)cc2n1 + O	nitration of the aromatic ring with nitric acid	-23.5	-22.2